A relaxed molecule: calculated positions (bohr); atoms in the order of the SMILES, hydrogens last

atom x y z
C1 0.560 7.327 2.438
C2 0.282 4.878 2.931
C3 -1.741 3.288 1.790
S4 -4.125 2.386 4.122
O5 -0.551 1.186 0.668
C6 -2.072 -0.261 -0.852
C7 -1.209 -2.354 -1.949
C8 1.365 -3.363 -1.651
C9 1.752 -6.187 -1.682
C10 2.623 -4.624 -3.877
H11 -0.694 8.297 1.145
H12 2.033 8.426 3.324
H13 1.542 3.906 4.220
H14 -2.801 4.364 0.378
H15 -2.475 1.377 5.751
H16 -3.989 0.404 -1.098
H17 -2.513 -3.375 -3.149
H18 2.581 -2.292 -0.413
H19 0.094 -7.348 -1.940
H20 3.161 -6.963 -0.430
H21 4.626 -4.333 -4.122
H22 1.550 -4.738 -5.609

SMILES: C=C[C@H](S)O/C=C\C1CC1